Proton affinities of COP(=O)(CCC(C)C)OC, computed (isolated molecules, 298.15 K, ±0.5 kcal/mol)

ion formed              atom  proton affinity (kcal/mol)
COP(=[OH+])(CCC(C)C)OC  O     216.4
COP(=O)(CCC(C)C)[OH+]C  O     187.4